# Reaction thermochemistry (computed, isolated molecules, 298.15 K, ±0.6 kcal/mol)

reaction: type; reaction enthalpy (kcal/mol); ΔG (kcal/mol)
N#CC1CCCCC1 + ClCl ⇌ N#CC1CCC(Cl)CC1 + Cl: chlorination of a saturated carbon; -32.0; -31.4
N#CC1CCCCC1 + C ⇌ C#N + CC1CCCCC1: exchange of groups with methane; 9.8; 9.5
N#CC1CCCCC1 + ClCl ⇌ N#CC1(Cl)CCCCC1 + Cl: chlorination of a saturated carbon; -27.7; -27.0
N#CC1CCCCC1 + O ⇌ NC(=O)C1CCCCC1: addition of water to the C≡N bond; -16.3; -5.7